Calculated proton affinities of c1cc(C2CO2)n[nH]1 (isolated molecules, 298.15 K, machine-learned potential, ±0.02 eV)

ion formed	atom	proton affinity (eV)
c1cc(C2CO2)[nH+][nH]1	N	9.398
c1cc(C2C[OH+]2)n[nH]1	O	8.723